## Deprotonation enthalpies, computed (gas phase, 298.15 K, machine-learned potential, ±0.02 eV)

### NCC1COC(F)C1

ion formed	atom	deprotonation enthalpy (eV)
[NH-]CC1COC(F)C1	N	16.828

### C=C(NC(C)=O)C1CC1

ion formed	atom	deprotonation enthalpy (eV)
C=C([N-]C(C)=O)C1CC1	N	15.215
C=C(NC([CH2-])=O)C1CC1	C	16.126

### O=[N+]([O-])C(S)C1CCC1

ion formed	atom	deprotonation enthalpy (eV)
O=[N+]([O-])C([S-])C1CCC1	S	14.517
O=[N+]([O-])[C-](S)C1CCC1	C	15.002